# Calculated bond lengths and angles (isolated molecules, atoms numbered as in the SMILES, hydrogens last)

## O=[N+]([O-])N1CCN(Cl)CC1

| bond | length (Å) |
| --- | --- |
| O1=N2 | 1.219 |
| N2-O3 | 1.219 |
| N2-N4 | 1.393 |
| N4-C5 | 1.460 |
| C5-C6 | 1.516 |
| C6-N7 | 1.463 |
| N7-Cl8 | 1.741 |
| N7-C9 | 1.463 |
| C9-C10 | 1.516 |
| C10-N4 | 1.460 |
| C5-H11 | 1.094 |
| C5-H12 | 1.084 |
| C6-H13 | 1.087 |
| C6-H14 | 1.096 |
| C9-H15 | 1.096 |
| C9-H16 | 1.087 |
| C10-H17 | 1.084 |
| C10-H18 | 1.094 |

| angle | value (degrees) |
| --- | --- |
| O1-N2-O3 | 126.0 |
| O1-N2-N4 | 117.0 |
| O3-N2-N4 | 117.0 |
| N2-N4-C5 | 113.8 |
| N2-N4-C10 | 113.8 |
| C5-N4-C10 | 115.0 |
| N4-C5-C6 | 108.6 |
| C5-C6-N7 | 108.5 |
| C6-N7-Cl8 | 108.2 |
| C6-N7-C9 | 109.3 |
| Cl8-N7-C9 | 108.2 |
| N7-C9-C10 | 108.5 |
| C9-C10-N4 | 108.6 |

## O=[N+]([O-])N1CCN(S)CC1

| bond | length (Å) |
| --- | --- |
| O1=N2 | 1.219 |
| N2-O3 | 1.219 |
| N2-N4 | 1.393 |
| N4-C5 | 1.460 |
| C5-C6 | 1.516 |
| C6-N7 | 1.458 |
| N7-S8 | 1.693 |
| N7-C9 | 1.458 |
| C9-C10 | 1.516 |
| C10-N4 | 1.460 |
| C5-H11 | 1.084 |
| C5-H12 | 1.095 |
| C6-H13 | 1.100 |
| C6-H14 | 1.087 |
| S8-H15 | 1.354 |
| C9-H16 | 1.087 |
| C9-H17 | 1.100 |
| C10-H18 | 1.084 |
| C10-H19 | 1.095 |

| angle | value (degrees) |
| --- | --- |
| O1-N2-O3 | 125.9 |
| O1-N2-N4 | 117.0 |
| O3-N2-N4 | 117.0 |
| N2-N4-C5 | 113.9 |
| N2-N4-C10 | 113.9 |
| C5-N4-C10 | 114.6 |
| N4-C5-C6 | 108.6 |
| C5-C6-N7 | 110.3 |
| C6-N7-S8 | 113.8 |
| C6-N7-C9 | 110.4 |
| S8-N7-C9 | 113.8 |
| N7-C9-C10 | 110.3 |
| C9-C10-N4 | 108.6 |

## O=[N+]([O-])N1CCN([N+](=O)[O-])CC1

| bond | length (Å) |
| --- | --- |
| O1=N2 | 1.220 |
| N2-O3 | 1.220 |
| N2-N4 | 1.397 |
| N4-C5 | 1.466 |
| C5-C6 | 1.524 |
| C6-N7 | 1.466 |
| N7-N8 | 1.397 |
| N8=O9 | 1.220 |
| N8-O10 | 1.220 |
| N7-C11 | 1.466 |
| C11-C12 | 1.524 |
| C12-N4 | 1.466 |
| C5-H13 | 1.083 |
| C5-H14 | 1.089 |
| C6-H15 | 1.083 |
| C6-H16 | 1.089 |
| C11-H17 | 1.089 |
| C11-H18 | 1.083 |
| C12-H19 | 1.083 |
| C12-H20 | 1.089 |

| angle | value (degrees) |
| --- | --- |
| O1-N2-O3 | 125.7 |
| O1-N2-N4 | 117.1 |
| O3-N2-N4 | 117.1 |
| N2-N4-C5 | 113.7 |
| N2-N4-C12 | 113.6 |
| C5-N4-C12 | 113.3 |
| N4-C5-C6 | 110.4 |
| C5-C6-N7 | 110.5 |
| C6-N7-N8 | 113.8 |
| C6-N7-C11 | 113.4 |
| N8-N7-C11 | 113.7 |
| N7-N8-O9 | 117.1 |
| N7-N8-O10 | 117.1 |
| O9-N8-O10 | 125.7 |

## OCN1CCN(Br)CC1

| bond | length (Å) |
| --- | --- |
| O1-C2 | 1.404 |
| C2-N3 | 1.445 |
| N3-C4 | 1.455 |
| C4-C5 | 1.518 |
| C5-N6 | 1.465 |
| N6-Br7 | 1.898 |
| N6-C8 | 1.466 |
| C8-C9 | 1.516 |
| C9-N3 | 1.458 |
| O1-H10 | 0.961 |
| C2-H11 | 1.097 |
| C2-H12 | 1.094 |
| C4-H13 | 1.101 |
| C4-H14 | 1.091 |
| C5-H15 | 1.088 |
| C5-H16 | 1.096 |
| C8-H17 | 1.088 |
| C8-H18 | 1.096 |
| C9-H19 | 1.088 |
| C9-H20 | 1.101 |

| angle | value (degrees) |
| --- | --- |
| O1-C2-N3 | 111.2 |
| C2-N3-C4 | 111.5 |
| C2-N3-C9 | 111.5 |
| C4-N3-C9 | 109.9 |
| N3-C4-C5 | 109.9 |
| C4-C5-N6 | 107.9 |
| C5-N6-Br7 | 108.3 |
| C5-N6-C8 | 109.7 |
| Br7-N6-C8 | 108.5 |
| N6-C8-C9 | 107.7 |
| C8-C9-N3 | 110.0 |

## OCN1CCN(C(F)(F)F)CC1

| bond | length (Å) |
| --- | --- |
| O1-C2 | 1.404 |
| C2-N3 | 1.446 |
| N3-C4 | 1.458 |
| C4-C5 | 1.513 |
| C5-N6 | 1.466 |
| N6-C7 | 1.398 |
| C7-F8 | 1.356 |
| C7-F9 | 1.333 |
| C7-F10 | 1.333 |
| N6-C11 | 1.465 |
| C11-C12 | 1.514 |
| C12-N3 | 1.455 |
| O1-H13 | 0.961 |
| C2-H14 | 1.097 |
| C2-H15 | 1.094 |
| C4-H16 | 1.101 |
| C4-H17 | 1.088 |
| C5-H18 | 1.096 |
| C5-H19 | 1.087 |
| C11-H20 | 1.087 |
| C11-H21 | 1.096 |
| C12-H22 | 1.101 |
| C12-H23 | 1.090 |

| angle | value (degrees) |
| --- | --- |
| O1-C2-N3 | 111.2 |
| C2-N3-C4 | 111.5 |
| C2-N3-C12 | 111.5 |
| C4-N3-C12 | 109.9 |
| N3-C4-C5 | 110.1 |
| C4-C5-N6 | 108.8 |
| C5-N6-C7 | 113.5 |
| C5-N6-C11 | 111.0 |
| C7-N6-C11 | 113.3 |
| N6-C7-F8 | 114.2 |
| N6-C7-F9 | 110.9 |
| N6-C7-F10 | 111.0 |
| F8-C7-F9 | 106.1 |
| F8-C7-F10 | 106.1 |

## OCN1CCN(C2CC2)CC1

| bond | length (Å) |
| --- | --- |
| O1-C2 | 1.405 |
| C2-N3 | 1.443 |
| N3-C4 | 1.459 |
| C4-C5 | 1.513 |
| C5-N6 | 1.457 |
| N6-C7 | 1.431 |
| C7-C8 | 1.496 |
| C8-C9 | 1.508 |
| N6-C10 | 1.456 |
| C10-C11 | 1.515 |
| C11-N3 | 1.456 |
| C9-C7 | 1.496 |
| O1-H12 | 0.961 |
| C2-H13 | 1.098 |
| C2-H14 | 1.094 |
| C4-H15 | 1.101 |
| C4-H16 | 1.088 |
| C5-H17 | 1.090 |
| C5-H18 | 1.102 |
| C7-H19 | 1.090 |
| C8-H20 | 1.079 |
| C8-H21 | 1.079 |
| C9-H22 | 1.079 |
| C9-H23 | 1.079 |
| C10-H24 | 1.090 |
| C10-H25 | 1.102 |
| C11-H26 | 1.091 |
| C11-H27 | 1.101 |

| angle | value (degrees) |
| --- | --- |
| O1-C2-N3 | 111.2 |
| C2-N3-C4 | 111.7 |
| C2-N3-C11 | 111.6 |
| C4-N3-C11 | 109.7 |
| N3-C4-C5 | 109.9 |
| C4-C5-N6 | 110.2 |
| C5-N6-C7 | 111.3 |
| C5-N6-C10 | 110.1 |
| C7-N6-C10 | 111.2 |
| N6-C7-C8 | 117.5 |
| N6-C7-C9 | 117.5 |
| C8-C7-C9 | 60.5 |
| C7-C8-C9 | 59.8 |
| C8-C9-C7 | 59.7 |